Calculated reaction thermochemistry (isolated molecules, 298.15 K, machine-learned potential, ±0.7 kcal/mol):

reaction: type | reaction enthalpy (kcal/mol) | Gibbs energy of reaction (kcal/mol) | log10 K
CC(C)c1nc[nH]n1 + ClCl → CC(C)c1n[nH]c(Cl)n1 + Cl: chlorination of the aromatic ring | -26.7 | -26.3 | 19.2
CC(C)c1nc[nH]n1 + ClCl → CC(C)(Cl)c1nc[nH]n1 + Cl: chlorination of a saturated carbon | -30.4 | -29.4 | 21.5
CC(C)c1nc[nH]n1 + O[N+](=O)[O-] → CC(C)c1n[nH]c([N+](=O)[O-])n1 + O: nitration of the aromatic ring with nitric acid | -22.9 | -21.6 | 15.8
C#Cc1c[nH]c2cc(C)ccc12 + ClCl → C#Cc1c[nH]c2cc(C)cc(Cl)c12 + Cl: chlorination of the aromatic ring | -28.2 | -27.7 | 20.3
C#Cc1c[nH]c2cc(C)ccc12 + ClCl → C#Cc1c[nH]c2cc(CCl)ccc12 + Cl: chlorination of a saturated carbon | -27.5 | -26.7 | 19.6
C#Cc1c[nH]c2cc(C)ccc12 + [H][H] → C=Cc1c[nH]c2cc(C)ccc12: hydrogenation of the C#C bond to C=C | -39.8 | -31.2 | 22.9
C#Cc1c[nH]c2cc(C)ccc12 + ClCl → C#Cc1c[nH]c2c(Cl)c(C)ccc12 + Cl: chlorination of the aromatic ring | -30.9 | -30.1 | 22.1
C=CC=C(CCO)C(=O)C(N)=O + CN → C=CC=C(CCO)C(=NC)C(N)=O + O: imine formation with methylamine | -2.1 | -1.0 | 0.7
C=CC=C(CCO)C(=O)C(N)=O → C=CC=C(C=C)C(=O)C(N)=O + O: loss of water | 9.5 | -1.8 | 1.3
C=CC=C(CCO)C(=O)C(N)=O + ClCl → C=CC=C(C(=O)C(N)=O)C(Cl)CO + Cl: chlorination of a saturated carbon | -27.5 | -26.7 | 19.6
C=CC=C(CCO)C(=O)C(N)=O + ClCl → C=CC=C(CC(O)Cl)C(=O)C(N)=O + Cl: chlorination of a saturated carbon | -35.2 | -33.7 | 24.7
CC(=O)NC1CCN(C(=O)O)CC1 + CO → COC(=O)N1CCC(NC(C)=O)CC1 + O: esterification with methanol | -3.7 | -2.6 | 1.9
CC(=O)NC1CCN(C(=O)O)CC1 + C → CC + O=CNC1CCN(C(=O)O)CC1: exchange of groups with methane | 8.9 | 8.7 | -6.4
CC(=O)NC1CCN(C(=O)O)CC1 + O → CC(=O)O + NC1CCN(C(=O)O)CC1: hydrolysis of the C(=O)-N bond | 5.6 | 4.4 | -3.2
CC(=O)NC1CCN(C(=O)O)CC1 + ClCl → O=C(CCl)NC1CCN(C(=O)O)CC1 + Cl: chlorination of a saturated carbon | -26.9 | -25.7 | 18.8
NC(=O)CNC(=O)CC=O + NO → NC(=O)CNC(=O)CC=NO + O: oxime formation | -13.6 | -11.5 | 8.4
NC(=O)CNC(=O)CC=O + C → CCNC(=O)CC=O + NC=O: exchange of groups with methane | 9.3 | 6.2 | -4.6
NC(=O)CNC(=O)CC=O + O → N + O=CCC(=O)NCC(=O)O: hydrolysis of the C(=O)-N bond | 3.3 | 3.8 | -2.8
NC(=O)CNC(=O)CC=O + [H][H] → NC(=O)CNC(=O)CCO: hydrogenation of the C=O bond | -20.3 | -10.8 | 7.9
CCCC(N)C(=O)NCC + ClCl → CCNC(=O)C(N)C(Cl)CC + Cl: chlorination of a saturated carbon | -31.9 | -30.9 | 22.6
CCCC(N)C(=O)NCC + C → CC + CCNC(=O)C(N)CC: exchange of groups with methane | 2.8 | 2.1 | -1.5
CCCC(N)C(=O)NCC + O → CCCC(N)C(=O)O + CCN: hydrolysis of the C(=O)-N bond | 8.8 | 7.7 | -5.7
CCCC(N)C(=O)NCC + ClCl → CCCC(N)C(=O)NCCCl + Cl: chlorination of a saturated carbon | -29.7 | -28.6 | 20.9
C=CS(C)(=O)=O + O → CC(O)S(C)(=O)=O: addition of water to the C=C bond | -16.0 | -4.7 | 3.4
C=CS(C)(=O)=O + ClCl → C=CS(=O)(=O)CCl + Cl: chlorination of a saturated carbon | -22.8 | -22.4 | 16.4
C=CS(C)(=O)=O + Cl → CS(=O)(=O)CCCl: addition of hydrogen chloride to the C=C bond | -16.3 | -5.7 | 4.2
C=CS(C)(=O)=O + [H][H] → CCS(C)(=O)=O: hydrogenation of the C=C bond | -33.9 | -25.5 | 18.7
N#CCC1CSCS1 + ClCl → N#CCC1CSC(Cl)S1 + Cl: chlorination of a saturated carbon | -26.7 | -26.0 | 19.1
N#CCC1CSCS1 + ClCl → N#CC(Cl)C1CSCS1 + Cl: chlorination of a saturated carbon | -22.8 | -22.2 | 16.2
N#CCC1CSCS1 + O → NC(=O)CC1CSCS1: addition of water to the C≡N bond | -17.9 | -7.3 | 5.4
N#CCC1CSCS1 + C → C#N + CCC1CSCS1: exchange of groups with methane | 9.9 | 9.4 | -6.9